**Reaction enthalpies from bond strengths, calculated (isolated molecules, 298.15 K, bond dissociation enthalpies in kJ/mol, machine-learned potential, ±2 kJ/mol)**

CCC(O)C(O)P(C)C + O -> CP(C)C(O)C(O)CO + C; broken C-C in CCC(O)C(O)P(C)C 377.8, O-H in O 496.4; formed C-O in CP(C)C(O)C(O)CO 402.5, C-H in C 438.0; ΔH 874.2 - 840.5 = 33.7 kJ/mol